Bond strengths of CSC1CCc2nnsc21 (calculated, gas phase, 298.15 K, ±0.5 kcal/mol)

| bond | radicals formed | bond dissociation enthalpy (kcal/mol) |
| --- | --- | --- |
| C-H | CSC1[CH]Cc2nnsc21 + [H] | 96.1 |
| C-H | [CH2]SC1CCc2nnsc21 + [H] | 94.4 |
| C-H | CSC1C[CH]c2nnsc21 + [H] | 89.6 |
| C-H | CS[C]1CCc2nnsc21 + [H] | 79.2 |
| C-S | [CH3] + [S]C1CCc2nnsc21 | 75.4 |
| C-S | C[S] + [CH]1CCc2nnsc21 | 58.4 |